# Calculated reaction enthalpies from bond strengths (gas phase, 298.15 K, bond dissociation enthalpies in kJ/mol, from a machine-learned potential, ±1.8 kJ/mol)

O=C=NCCl + methane (C) → CC(Cl)N=C=O + hydrogen ([H][H])
Broken: C-H in O=C=NCCl 384.6, C-H in methane (C) 438.0
Formed: C-C in CC(Cl)N=C=O 353.8, H-H in hydrogen ([H][H]) 435.4
ΔH = 822.6 - 789.2 = 33.4 kJ/mol